Calculated electron affinities of radicals (isolated molecules, 298.15 K, from a machine-learned potential, ±2 kJ/mol):

radical,anion,electron affinity (kJ/mol)
[NH]Cc1ccc(S)cn1,[NH-]Cc1ccc(S)cn1,117
[NH]Cc1ccc(O)nc1,[NH-]Cc1ccc(O)nc1,121
NCc1ccc([S])cn1,NCc1ccc([S-])cn1,255
NCc1ccc([O])nc1,NCc1ccc([O-])nc1,263